Calculated proton affinities (gas phase, 298.15 K, ±0.02 eV):

NCC(N)(O)CO

ion formed: atom; proton affinity (eV)
NC(O)(C[NH3+])CO: N; 9.803
NCC([NH3+])(O)CO: N; 9.760

Nc1ccc(C(N)(O)CC=O)cc1

Nc1ccc(C([NH3+])(O)CC=O)cc1: N; 9.774
NC(O)(CC=O)c1ccc([NH3+])cc1: N; 9.198

Nc1ccc(C(N)(O)CF)cc1

Nc1ccc(C([NH3+])(O)CF)cc1: N; 9.555
NC(O)(CF)c1ccc([NH3+])cc1: N; 9.128

Nc1ccc(C(N)(O)CO)cc1

Nc1ccc(C([NH3+])(O)CO)cc1: N; 9.825
NC(O)(CO)c1ccc([NH3+])cc1: N; 9.232

Nc1ccc(CC(N)(O)B(O)O)cc1

Nc1ccc(CC([NH3+])(O)B(O)O)cc1: N; 9.824
NC(O)(Cc1ccc([NH3+])cc1)B(O)O: N; 9.223

Nc1ccc(CC(N)(O)Br)cc1

Nc1ccc(CC([NH3+])(O)Br)cc1: N; 9.271
NC(O)(Br)Cc1ccc([NH3+])cc1: N; 9.106